## Deprotonation enthalpy by substituent (computed, gas phase, 298.15 K, ±1.9 kJ/mol)

| substituent | molecule | product | deprotonation enthalpy (kJ/mol) |
| --- | --- | --- | --- |
| H | CC(O)CP(C)(C)=O | CC([O-])CP(C)(C)=O | 1516 |
| bromo | CP(C)(=O)CC(O)CBr | CP(C)(=O)CC([O-])CBr | 1488 |
| methoxycarbonyl | COC(=O)CC(O)CP(C)(C)=O | COC(=O)CC([O-])CP(C)(C)=O | 1495 |
| vinyl | C=CCC(O)CP(C)(C)=O | C=CCC([O-])CP(C)(C)=O | 1525 |
| methoxy | COCC(O)CP(C)(C)=O | COCC([O-])CP(C)(C)=O | 1512 |
| aminomethyl | CP(C)(=O)CC(O)CCN | CP(C)(=O)CC([O-])CCN | 1516 |
| trifluoromethyl | CP(C)(=O)CC(O)CC(F)(F)F | CP(C)(=O)CC([O-])CC(F)(F)F | 1481 |